## Calculated hydrogenation of the C=N bond with [H][H] by substituent (gas phase, 298.15 K, from a machine-learned potential, ±3 kJ/mol)

| substituent | molecule | product | reaction enthalpy (kJ/mol) |
| --- | --- | --- | --- |
| H | C#CCCC=N | C#CCCCN | -96 |
| cyclobutyl | C#CCCC(=N)C1CCC1 | C#CCCC(N)C1CCC1 | -86 |
| isopropyl | C#CCCC(=N)C(C)C | C#CCCC(N)C(C)C | -85 |
| propynyl | C#CCCC(=N)C#CC | C#CCCC(N)C#CC | -85 |
| acetamido | C#CCCC(=N)NC(C)=O | C#CCCC(N)NC(C)=O | -75 |
| amino | C#CCCC(=N)N | C#CCCC(N)N | -54 |